## Isomers of C7H9FO2 (computed, gas phase, 298.15 K, from a machine-learned potential, ±1.9 kJ/mol)

isomer: ΔH relative to the lowest isomer listed (kJ/mol)
- C=CCCC(=O)C(=O)CF: 0
- C=C[C@@H](O/C=C\F)[C@H]1CO1: 190